Calculated electron affinities of radicals (gas phase, 298.15 K, from a machine-learned potential, ±0.02 eV)

radical: anion | electron affinity (eV)
[O]C(=O)c1cnc(F)nc1: O=C([O-])c1cnc(F)nc1 | 4.273
NC1=C(NO)[N]C=C1: Nc1cc[n-]c1NO | 1.835
Nc1cc[nH]c1[N]O: Nc1cc[nH]c1[N-]O | 0.594
Nc1cc[nH]c1N[O]: Nc1cc[nH]c1N[O-] | 0.818
[CH2]C(=O)Oc1cscc1C=C: C=Cc1cscc1OC([CH2-])=O | 2.266